Geometry and vibrations of C=C[C@]1(NO)C[C@@H]1Br, C5H8BrNO, computed (gas phase, Å, at the energy minimum):

Harmonic vibrations (cm^-1): 61, 86, 144, 171, 235, 289, 312, 349, 390, 427, 577, 653, 695, 731, 869, 919, 943, 950, 972, 1002, 1021, 1072, 1081, 1109, 1126, 1226, 1286, 1319, 1350, 1384, 1461, 1468, 1494, 1691, 3150, 3154, 3177, 3214, 3241, 3251, 3476, 3838
Zero-point energy: 331 kJ/mol
Entropy at 298.15 K (vibrations below 60 cm^-1 counted as 60): 397.5 J/(mol K)
Rotational constants (GHz): 2.053, 0.884, 0.772

16
C=C[C@]1(NO)C[C@@H]1Br
H -1.851 0.767 0.210
H -0.538 0.159 -2.498
O -0.089 1.472 1.986
H -2.243 0.796 -2.191
H 0.982 1.869 0.418
H 0.946 -1.440 1.617
H 0.367 1.261 2.804
H 0.865 -1.290 -1.476
H 2.224 -0.685 -0.406
N 0.853 1.037 0.986
Br -0.932 -2.676 0.499
C -1.078 0.446 -0.477
C 1.170 -0.882 -0.525
C 0.418 -1.347 0.682
C 0.200 0.043 0.162
C -1.295 0.470 -1.791